Tautomeric equilibria (computed, gas phase, 298.15 K, ±0.4 kcal/mol)

tautomer A: tautomer B; ΔH (A to B) (kcal/mol); ΔG (A to B) (kcal/mol); B at equilibrium (%)
NCCCC=O: NCCC=CO; 4.6; 5.4; <1
NCCCCC(N)=O: NCCCC=C(N)O; 19.8; 20.1; <1
NCCCCC(N)=O: N=C(O)CCCCN; 11.9; 12.4; <1
O=C(CCCF)OO: OOC(O)=CCCF; 25.1; 25.1; <1
O=C(O)CCCCCl: OC(O)=CCCCCl; 25.9; 25.2; <1
O=C(O)CCCF: OC(O)=CCCF; 23.9; 24.4; <1
O=CCCCBr: OC=CCCBr; 8.7; 8.9; <1
O=CCCCC(F)F: OC=CCCC(F)F; 7.5; 8.2; <1
O=CCCCC1CO1: OC=CCCC1CO1; 6.9; 7.5; <1
O=CCCCCCO: OC=CCCCCO; 6.1; 6.0; <1
O=CCCCCF: OC=CCCCF; 9.0; 8.8; <1
O=CCCCO: OC=CCCO; 6.1; 6.8; <1
O=CCCCP(=O)(O)O: O=P(O)(O)CCC=CO; 9.5; 8.4; <1